Deprotonation enthalpies, computed (isolated molecules, 298.15 K, ±0.03 eV)

O=CC(c1ncns1)c1ncccc1Cl:

ion formed,atom,deprotonation enthalpy (eV)
O=C[C-](c1ncns1)c1ncccc1Cl,C,13.940

O=CC(c1nnco1)C(O)CC1CO1:

ion formed,atom,deprotonation enthalpy (eV)
O=C[C-](c1nnco1)C(O)CC1CO1,C,14.208
O=CC(c1nnco1)C([O-])CC1CO1,O,15.295